# Computed bonds broken and formed (gas phase, 298.15 K, bond dissociation enthalpies in kJ/mol, ±2 kJ/mol)

C=NOC(=O)Cc1ccc(N)cc1 + water, O → Nc1ccc(CC(=O)O)cc1 + C=NO; broken C-O in C=NOC(=O)Cc1ccc(N)cc1 299, O-H in water, O 496; formed C-O in Nc1ccc(CC(=O)O)cc1 455, O-H in C=NO 351; ΔH 795 - 806 = -11 kJ/mol

C=CCC(C)(C)C(C)(C)C + methane, C → neopentane, CC(C)(C)C + C=CCC(C)C; broken C-C in C=CCC(C)(C)C(C)(C)C 327, C-H in methane, C 438; formed C-C in neopentane, CC(C)(C)C 366, C-H in C=CCC(C)C 407; ΔH 765 - 773 = -8 kJ/mol